Computed isomers (gas phase, 298.15 K)

**C6H14FNO (±0.018 eV)**

| isomer | relative enthalpy (eV) |
| --- | --- |
| COC[C@@H](CN)CCF | 0.172 |
| CN(C)C[C@@H](F)CCO | 0.000 |

**C5H8NPS (±0.016 eV)**

| isomer | relative enthalpy (eV) |
| --- | --- |
| CP(C)c1ccsn1 | 0.119 |
| CP(C)c1cscn1 | 0.014 |
| CP(C)c1nccs1 | 0.000 |

**C4H7FOS (±0.014 eV)**

| isomer | relative enthalpy (eV) |
| --- | --- |
| C[S@@](=O)[C@@H]1C[C@H]1F | 1.420 |
| CS[C@@H]1O[C@H]1CF | 1.081 |
| O=CCSCCF | 0.167 |
| O=C[C@@H](S)CCF | 0.000 |

**C5H10OSSi (±0.016 eV)**

| isomer | relative enthalpy (eV) |
| --- | --- |
| C[S@@](=O)CC=C=C[SiH3] | 1.724 |
| C=C([SiH3])/C=C/[S@@](C)=O | 1.302 |
| CS/C=C/C(=O)C[SiH3] | 0.000 |

**C11H15NS (±0.01 eV)**

| isomer | relative enthalpy (eV) |
| --- | --- |
| S[C@H]1CC[C@@H](c2ccncc2)CC1 | 0.037 |
| S[C@H]1CC[C@H](c2ccncc2)CC1 | 0.000 |

**C11H13NO2 (±0.01 eV)**

| isomer | relative enthalpy (eV) |
| --- | --- |
| CC/C=N\OC(=O)Cc1ccccc1 | 0.032 |
| CC/C=N/OC(=O)Cc1ccccc1 | 0.000 |

**C12H14N2 (±0.03 eV)**

| isomer | relative enthalpy (eV) |
| --- | --- |
| CCc1c[nH]c(Cc2ccccc2)n1 | 0.132 |
| CC(C)c1c[nH]c(-c2ccccc2)n1 | 0.000 |

**C6H11ClF2 (±0.018 eV)**

| isomer | relative enthalpy (eV) |
| --- | --- |
| CCCC[C@@H](Cl)C(F)F | 0.192 |
| CC(C)[C@@H](Cl)CC(F)F | 0.000 |